Reaction enthalpies from bond strengths (calculated, isolated molecules, 298.15 K, bond dissociation enthalpies in kJ/mol, ±2 kJ/mol)

O=C1NCC1CO + OO → O=C1NCC1C(O)O + O; broken C-H in O=C1NCC1CO 395.5, O-O in OO 209.5; formed C-O in O=C1NCC1C(O)O 417.3, H-O in O 496.4; ΔH 605.0 - 913.7 = -308.7 kJ/mol